Addition of bromine to the C=C bond with BrBr by substituent, calculated (gas phase, 298.15 K, machine-learned potential, ±3 kJ/mol)

| substituent | molecule | product | reaction enthalpy (kJ/mol) |
| --- | --- | --- | --- |
| phenoxy | C1=C(Oc2ccccc2)CC1 | BrC1CCC1(Br)Oc1ccccc1 | -131.3 |
| 4-cyanophenyl | N#Cc1ccc(C2=CCC2)cc1 | N#Cc1ccc(C2(Br)CCC2Br)cc1 | -117.2 |
| methylsulfonyl | CS(=O)(=O)C1=CCC1 | CS(=O)(=O)C1(Br)CCC1Br | -142.2 |
| 2-hydroxyethyl | OCCC1=CCC1 | OCCC1(Br)CCC1Br | -138.6 |
| carbamoyl | NC(=O)C1=CCC1 | NC(=O)C1(Br)CCC1Br | -134.5 |
| 4-aminophenyl | Nc1ccc(C2=CCC2)cc1 | Nc1ccc(C2(Br)CCC2Br)cc1 | -122.2 |
| isopropyl | CC(C)C1=CCC1 | CC(C)C1(Br)CCC1Br | -141.7 |
| oxiranyl | C1=C(C2CO2)CC1 | BrC1CCC1(Br)C1CO1 | -144.0 |
| difluoromethyl | FC(F)C1=CCC1 | FC(F)C1(Br)CCC1Br | -135.7 |
| trifluoromethoxy | FC(F)(F)OC1=CCC1 | FC(F)(F)OC1(Br)CCC1Br | -118.5 |
| silyl | [SiH3]C1=CCC1 | [SiH3]C1(Br)CCC1Br | -138.2 |
| propargyl | C#CCC1=CCC1 | C#CCC1(Br)CCC1Br | -143.3 |